**Geometry of O=C(Nc1cnncn1)N1CCC[C@H](/C=N\O)CS1, C10H14N6O2S (computed, isolated molecules, Å, at the energy minimum)**

Rotational constants (GHz): 0.631, 0.170, 0.149

33
C10H14N6O2S
H -1.1141 2.9543 -2.0299
O 2.4058 -0.9136 -1.0706
H 0.2464 -1.8866 1.0250
C -0.8822 1.9831 -1.5899
H 3.9470 -1.6295 0.3399
C -1.9537 1.6994 -0.5326
H 0.1208 -0.9188 -3.2687
H -2.4988 0.3263 1.0408
H -0.7707 0.7014 0.9995
C -2.1503 2.9119 0.3337
H -1.3540 3.6415 0.4268
C 0.2244 -0.1514 -2.4993
C 2.7288 -3.1407 3.4574
N 1.1814 -1.7031 0.6899
H 1.2288 0.2574 -2.5726
C 1.3274 -1.1197 -0.5520
N 4.0366 -3.0852 3.2563
O -4.1785 2.2118 0.8693
H -1.7970 0.5019 -2.8647
C -1.6496 0.5099 0.3808
S -1.3799 -1.0530 -0.4842
H 2.4142 -3.5936 4.3871
N 0.1350 -0.7707 -1.1704
C -0.8105 0.9412 -2.7116
N -3.1896 3.1986 1.0168
C 2.1887 -2.1539 1.5162
H -4.8979 2.5664 1.3961
H -0.5435 1.4319 -3.6486
N 1.7648 -2.7016 2.6440
N 4.4551 -2.5300 2.1136
C 3.5701 -2.0674 1.2478
H 0.0957 2.0876 -1.1086
H -2.9004 1.4939 -1.0371